Vibrations of CC(C)[C@H]1C[C@@H]1CF, C7H13F, computed (isolated molecules, harmonic)

Harmonic vibrations (cm^-1): 61, 94, 128, 182, 230, 251, 291, 319, 380, 449, 469, 496, 787, 823, 896, 912, 931, 948, 980, 1000, 1031, 1042, 1064, 1091, 1116, 1160, 1194, 1210, 1224, 1239, 1282, 1312, 1352, 1374, 1404, 1415, 1421, 1462, 1493, 1498, 1507, 1512, 1517, 1524, 3010, 3028, 3030, 3049, 3100, 3102, 3105, 3112, 3116, 3132, 3139, 3162, 3228
Zero-point energy: 117.8 kcal/mol
Entropy at 298.15 K (vibrations below 60 cm^-1 counted as 60): 392.6 J/(mol K)
Rotational constants (GHz): 3.334, 1.193, 0.951